Computed bond dissociation enthalpies (gas phase, 298.15 K, ±0.5 kcal/mol):

C#Cc1csc(C)n1

bond	radicals formed	bond dissociation enthalpy (kcal/mol)
C-C	[C]#C + Cc1n[c]cs1	140.3
C-C	C#Cc1cs[c]n1 + [CH3]	104.9
C-H	[C]#Cc1csc(C)n1 + [H]	130.1
C-H	C#Cc1[c]sc(C)n1 + [H]	119.1
C-H	C#Cc1csc([CH2])n1 + [H]	89.4

NC(=O)c1cccc2cc(O)[nH]c12

bond	radicals formed	bond dissociation enthalpy (kcal/mol)
C-N	[NH2] + O=[C]c1cccc2cc(O)[nH]c12	99.4
C-C	N[C]=O + Oc1cc2ccc[c]c2[nH]1	106.9
C-O	NC(=O)c1cccc2c[c][nH]c12 + [OH]	117.3
N-H	[NH]C(=O)c1cccc2cc(O)[nH]c12 + [H]	111.0
C-H	NC(=O)c1[c]ccc2cc(O)[nH]c12 + [H]	111.4
C-H	NC(=O)c1c[c]cc2cc(O)[nH]c12 + [H]	113.1
C-H	NC(=O)c1cc[c]c2cc(O)[nH]c12 + [H]	113.1
C-H	NC(=O)c1cccc2[c]c(O)[nH]c12 + [H]	120.9
O-H	NC(=O)c1cccc2cc([O])[nH]c12 + [H]	71.7
N-H	NC(=O)c1cccc2c1[N]C(O)=C2 + [H]	84.0

CP(CNO)c1cnon1

bond	radicals formed	bond dissociation enthalpy (kcal/mol)
C-P	[CH3] + ONC[P]c1cnon1	72.8
C-P	C[P]c1cnon1 + [CH2]NO	64.8
C-N	[CH2]P(C)c1cnon1 + [NH]O	65.3
N-O	CP(C[NH])c1cnon1 + [OH]	61.2
C-P	C[P]CNO + [c]1cnon1	95.0
C-H	[CH2]P(CNO)c1cnon1 + [H]	99.3
C-H	CP([CH]NO)c1cnon1 + [H]	90.1
N-H	CP(C[N]O)c1cnon1 + [H]	80.5
O-H	CP(CN[O])c1cnon1 + [H]	73.7
C-H	CP(CNO)c1[c]non1 + [H]	119.4

COc1cnc(C=O)cn1

bond	radicals formed	bond dissociation enthalpy (kcal/mol)
C-O	[CH3] + [O]c1cnc(C=O)cn1	74.6
C-O	C[O] + O=Cc1cn[c]cn1	105.9
C-C	COc1cn[c]cn1 + [CH]=O	96.2
C-H	[CH2]Oc1cnc(C=O)cn1 + [H]	99.1
C-H	COc1[c]nc(C=O)cn1 + [H]	108.2
C-H	COc1cnc([C]=O)cn1 + [H]	92.8
C-H	COc1cnc(C=O)[c]n1 + [H]	109.7

CP(C)C1(C=O)CN(B(O)O)CC1C=O

bond	radicals formed	bond dissociation enthalpy (kcal/mol)
C-P	[CH3] + C[P]C1(C=O)CN(B(O)O)CC1C=O	73.7
C-P	C[P]C + O=C[C]1CN(B(O)O)CC1C=O	62.2
C-C	CP(C)[C]1CN(B(O)O)CC1C=O + [CH]=O	75.6
B-N	CP(C)C1(C=O)C[N]CC1C=O + O[B]O	116.3
B-O	CP(C)C1(C=O)CN([B]O)CC1C=O + [OH]	144.0
C-C	CP(C)C1(C=O)[CH]CN(B(O)O)C1 + [CH]=O	78.6
C-H	[CH2]P(C)C1(C=O)CN(B(O)O)CC1C=O + [H]	96.3
C-H	CP(C)C1([C]=O)CN(B(O)O)CC1C=O + [H]	89.0
C-H	CP(C)C1(C=O)[CH]N(B(O)O)CC1C=O + [H]	89.8
O-H	CP(C)C1(C=O)CN(B([O])O)CC1C=O + [H]	116.0
C-H	CP(C)C1(C=O)CN(B(O)O)[CH]C1C=O + [H]	90.1
C-H	CP(C)C1(C=O)CN(B(O)O)C[C]1C=O + [H]	85.6
C-H	CP(C)C1(C=O)CN(B(O)O)CC1[C]=O + [H]	89.3

NC(=O)c1cnccc1C(F)(F)F

bond	radicals formed	bond dissociation enthalpy (kcal/mol)
C-N	[NH2] + O=[C]c1cnccc1C(F)(F)F	98.3
C-C	N[C]=O + FC(F)(F)c1[c]cncc1	97.9
C-C	NC(=O)c1[c]ccnc1 + F[C](F)F	103.1
C-F	NC(=O)c1cnccc1[C](F)F + [F]	118.1
N-H	[NH]C(=O)c1cnccc1C(F)(F)F + [H]	112.6
C-H	NC(=O)c1[c]nccc1C(F)(F)F + [H]	107.8
C-H	NC(=O)c1cn[c]cc1C(F)(F)F + [H]	108.3
C-H	NC(=O)c1cnc[c]c1C(F)(F)F + [H]	114.5